# Geometry and vibrations (calculated, isolated molecules, Å, at the energy minimum)

## CC(C)(C)c1cc2ccccc2[nH]1, C12H15N

Frequencies (harmonic, cm-1): 37, 79, 154, 205, 235, 244, 270, 288, 296, 313, 340, 366, 393, 411, 466, 513, 523, 584, 617, 625, 701, 745, 762, 798, 803, 854, 856, 907, 943, 946, 958, 964, 980, 984, 1032, 1050, 1052, 1129, 1138, 1166, 1215, 1246, 1246, 1260, 1278, 1326, 1365, 1380, 1401, 1404, 1430, 1446, 1486, 1489, 1493, 1496, 1509, 1510, 1521, 1531, 1593, 1633, 1668, 3028, 3030, 3036, 3100, 3105, 3113, 3114, 3118, 3118, 3177, 3184, 3194, 3205, 3257, 3685
Zero-point energy: 634.7 kJ/mol
Entropy at 298.15 K (vibrations below 60 cm^-1 counted as 60): 441.9 J/(mol K)
Rotational constants (GHz): 2.120, 0.469, 0.419

28
CC(C)(C)c1cc2ccccc2[nH]1 C12H15N
N -0.94 0.43 -0.18
H 1.63 -1.44 0.63
H -1.39 1.25 -0.54
C 1.38 1.26 -0.65
H 0.10 1.86 -2.32
C 2.81 0.78 -0.46
H 1.24 0.57 -2.70
C 0.42 0.22 -0.12
H -4.38 -2.31 1.25
C -2.37 -3.03 1.52
H 1.81 2.24 -2.53
C -3.33 -2.09 1.11
C -1.02 -2.78 1.36
H 1.88 3.33 -0.25
H -3.70 -0.17 0.21
C 1.18 2.58 0.12
C -0.61 -1.58 0.77
H 3.03 0.61 0.59
C -1.60 -0.65 0.36
C 0.66 -1.00 0.45
H -2.70 -3.95 1.98
H 2.99 -0.14 -1.01
C -2.96 -0.89 0.53
H -0.28 -3.51 1.68
H 0.17 2.97 -0.01
C 1.11 1.49 -2.14
H 3.50 1.54 -0.83
H 1.35 2.43 1.18

## CC(C)(C)c1cccc2cc(N)[nH]c12, C12H16N2

Frequencies (harmonic, cm-1): 76, 102, 136, 156, 194, 204, 230, 246, 277, 299, 330, 342, 344, 358, 382, 412, 424, 487, 539, 561, 576, 619, 626, 652, 728, 737, 754, 800, 807, 831, 884, 901, 944, 951, 962, 971, 990, 1024, 1046, 1052, 1092, 1132, 1167, 1190, 1217, 1238, 1244, 1249, 1310, 1317, 1359, 1387, 1401, 1403, 1431, 1456, 1484, 1489, 1493, 1495, 1511, 1512, 1529, 1538, 1610, 1641, 1648, 1679, 3031, 3031, 3036, 3104, 3105, 3111, 3115, 3118, 3126, 3179, 3196, 3217, 3251, 3530, 3634, 3688
Zero-point energy: 679.7 kJ/mol
Entropy at 298.15 K (vibrations below 60 cm^-1 counted as 60): 464.7 J/(mol K)
Rotational constants (GHz): 1.031, 0.596, 0.412

30
CC(C)(C)c1cccc2cc(N)[nH]c12 C12H16N2
N 0.60 -0.54 1.52
N 1.12 -1.57 3.60
H 0.97 0.35 1.83
H -2.52 -2.03 -2.35
C -0.08 2.12 -2.20
C -1.26 -0.43 -1.69
C -0.18 2.39 0.24
H 2.13 0.67 -1.67
H -1.26 2.55 0.18
C -0.80 -2.00 0.55
H -1.47 0.15 -2.58
C -0.40 0.09 -0.72
C -1.64 -2.48 -0.45
H 2.15 0.82 0.08
H -1.15 2.31 -2.28
H 0.24 1.51 -3.05
C -1.86 -1.69 -1.56
H 2.28 2.26 -0.93
H 0.31 3.36 0.15
H 2.12 -1.46 3.51
C -0.19 -0.73 0.40
C 0.28 1.45 -0.87
C 1.80 1.29 -0.84
C 0.47 -1.61 2.36
H 0.03 2.01 1.24
H 0.44 3.08 -2.26
H 0.92 -2.39 4.15
H -2.11 -3.45 -0.36
C -0.36 -2.54 1.80
H -0.60 -3.50 2.22

## CC(C)(C)c1cccc2cc(O)[nH]c12, C12H15NO

Frequencies (harmonic, cm-1): 77, 103, 138, 156, 196, 224, 232, 264, 279, 302, 332, 340, 348, 353, 377, 418, 426, 489, 545, 561, 576, 625, 626, 663, 728, 734, 755, 804, 829, 883, 901, 944, 952, 962, 971, 988, 1032, 1046, 1052, 1093, 1160, 1172, 1191, 1218, 1241, 1244, 1249, 1312, 1320, 1359, 1393, 1402, 1404, 1432, 1459, 1484, 1492, 1494, 1509, 1512, 1527, 1530, 1548, 1616, 1642, 1666, 3032, 3033, 3037, 3105, 3106, 3112, 3116, 3120, 3122, 3180, 3197, 3217, 3255, 3703, 3863
Zero-point energy: 646.6 kJ/mol
Entropy at 298.15 K (vibrations below 60 cm^-1 counted as 60): 461.8 J/(mol K)
Rotational constants (GHz): 1.034, 0.595, 0.412

29
CC(C)(C)c1cccc2cc(O)[nH]c12 C12H15NO
N 0.43 -1.04 -1.49
C 0.96 1.63 2.24
H -3.91 -0.75 -0.80
H -1.46 1.35 2.00
H -3.65 0.69 1.20
C -0.33 0.33 0.49
H 1.89 1.02 -1.02
C -1.51 0.73 1.12
H -0.01 -2.84 -3.99
O 0.56 -2.37 -3.37
C -1.57 -1.70 -2.28
C -2.78 0.35 0.66
H 1.97 1.90 2.55
H 2.76 1.85 0.26
C -0.22 -1.76 -2.46
C 1.04 0.75 0.99
H 2.86 -0.19 1.71
H 2.00 -1.18 0.53
C 1.87 -0.49 1.37
H 1.37 -1.04 2.17
H 0.48 1.11 3.06
H 1.21 2.47 -0.32
C -0.51 -0.48 -0.64
C -1.78 -0.88 -1.12
H 0.41 2.55 2.04
H -2.32 -2.17 -2.90
H 1.42 -0.96 -1.45
C 1.77 1.56 -0.09
C -2.93 -0.45 -0.45

## CC(C)(C)c1cccc2cc(S(C)(=O)=O)[nH]c12, C13H17NO2S

Frequencies (harmonic, cm-1): 35, 58, 85, 87, 108, 182, 186, 199, 217, 231, 252, 264, 301, 315, 322, 337, 346, 350, 377, 402, 436, 492, 508, 513, 536, 557, 566, 621, 625, 654, 673, 761, 778, 795, 821, 838, 879, 917, 945, 952, 957, 963, 979, 980, 988, 992, 1046, 1052, 1089, 1120, 1164, 1177, 1218, 1228, 1244, 1250, 1309, 1315, 1348, 1354, 1378, 1382, 1403, 1406, 1430, 1439, 1451, 1459, 1462, 1485, 1493, 1494, 1510, 1513, 1526, 1531, 1564, 1629, 1650, 3032, 3035, 3039, 3059, 3107, 3109, 3114, 3115, 3121, 3124, 3164, 3178, 3186, 3202, 3218, 3261, 3664
Zero-point energy: 737.0 kJ/mol
Entropy at 298.15 K (vibrations below 60 cm^-1 counted as 60): 535.2 J/(mol K)
Rotational constants (GHz): 0.759, 0.281, 0.226

34
CC(C)(C)c1cccc2cc(S(C)(=O)=O)[nH]c12 C13H17NO2S
O 0.21 3.57 -1.53
C 2.40 -0.75 0.32
H 2.44 -1.71 -0.20
H 2.41 0.70 2.66
C 1.41 0.51 2.26
H 0.45 1.83 -3.70
H -0.19 3.38 -4.32
H 2.16 0.02 -0.41
H -3.67 -1.77 -0.42
H 1.89 -2.88 1.93
O -2.17 3.67 -2.29
C -1.96 -0.44 -0.45
C -0.75 -2.19 1.31
H -0.32 -2.91 1.99
H -3.22 0.82 -1.84
H 2.86 -1.68 2.78
N -0.21 0.96 -0.54
C -0.43 2.46 -3.78
C 1.39 -0.81 1.48
C -1.21 1.48 -1.32
C -2.67 -1.58 -0.05
C -2.30 0.65 -1.31
C -0.01 -1.08 0.94
H 1.12 1.37 1.66
H 1.21 -1.99 3.30
H 0.62 1.48 -0.31
H -2.56 -3.34 1.16
C 1.86 -1.91 2.43
H 0.71 0.45 3.10
C -0.65 -0.21 0.03
H -1.25 1.94 -4.25
C -2.05 -2.45 0.82
H 3.40 -0.54 0.71
S -0.93 2.97 -2.17